**Calculated binding of pairs of molecules (gas phase, best geometry found, against the relaxed molecules far apart, machine-learned potential, ±0.004 eV)**

pair	binding energy (eV)	closest contact
BC[S@@](C)=O with hydrogen bromide (Br)	0.412	O···H 1.54 Å